**Computed conformers (gas phase, atoms numbered as in the SMILES, hydrogens last, from a machine-learned potential, ±0.4 kJ/mol)**

O=S(=O)(NC(F)F)c1nccc2c(Cl)nccc12

conformer	shape	relative energy (kJ/mol)
1	O1-S2-N4-C5 165°; S2-N4-C5-F6 -165°; O1-S2-C8-N9 84°	0.00
2	O1-S2-N4-C5 -164°; S2-N4-C5-F6 -83°; O1-S2-C8-N9 -86°	0.06
3	O1-S2-N4-C5 168°; S2-N4-C5-F6 -118°; O1-S2-C8-N9 125°	3.51

O=S(=O)(N[C@H](NCO)n1c(O)nnc1/C=N/O)c1ncno1

conformer	shape	relative energy (kJ/mol)
1	O1-S2-N4-C5 168°; S2-N4-C5-N6 -143°; N4-C5-N6-C7 175°; C5-N6-C7-O8 -58°; N6-C7-O8-H28 85°; hydrogen bond N4-H···N16 1.91 Å	0.00
2	O1-S2-N4-C5 45°; S2-N4-C5-N6 -155°; N4-C5-N6-C7 63°; C5-N6-C7-O8 -94°; N6-C7-O8-H28 74°; hydrogen bond N4-H···N16 1.94 Å	12.59
3	O1-S2-N4-C5 34°; S2-N4-C5-N6 -129°; N4-C5-N6-C7 -57°; C5-N6-C7-O8 -176°; N6-C7-O8-H28 56°; hydrogen bond N4-H···N16 1.86 Å	19.04
4	O1-S2-N4-C5 53°; S2-N4-C5-N6 -25°; N4-C5-N6-C7 155°; C5-N6-C7-O8 -73°; N6-C7-O8-H28 -44°; hydrogen bond N6-H···N16 2.13 Å; hydrogen bond O8-H···N19 2.14 Å	22.48
5	O1-S2-N4-C5 28°; S2-N4-C5-N6 -142°; N4-C5-N6-C7 175°; C5-N6-C7-O8 -171°; N6-C7-O8-H28 -157°; hydrogen bond N4-H···N16 2.14 Å	23.77

O=S(=O)(N[C@H](O)[C@@H]1CCNCCc2nnsc21)c1c[nH]nn1

conformer	shape	relative energy (kJ/mol)
1	O1-S2-N4-C5 -174°; S2-N4-C5-O6 -93°; N4-C5-O6-H25 66°; N4-C5-C7-C8 61°; O1-S2-C18-C19 24°; hydrogen bond O6-H···N22 1.98 Å	0.00
2	O1-S2-N4-C5 21°; S2-N4-C5-O6 -71°; N4-C5-O6-H25 61°; N4-C5-C7-C8 -173°; O1-S2-C18-C19 125°; hydrogen bond O6-H···O1 2.12 Å	3.02
3	O1-S2-N4-C5 57°; S2-N4-C5-O6 90°; N4-C5-O6-H25 -27°; N4-C5-C7-C8 -152°; O1-S2-C18-C19 26°; hydrogen bond O6-H···N22 2.08 Å	4.10
4	O1-S2-N4-C5 154°; S2-N4-C5-O6 -74°; N4-C5-O6-H25 63°; N4-C5-C7-C8 -173°; O1-S2-C18-C19 -9°; hydrogen bond O6-H···O3 2.19 Å	14.10
5	O1-S2-N4-C5 -6°; S2-N4-C5-O6 58°; N4-C5-O6-H25 -65°; N4-C5-C7-C8 -63°; O1-S2-C18-C19 -135°; hydrogen bond O6-H···O1 2.10 Å	18.69

O=S(=O)(N[C@H](O)[C@H]1CN1)[C@H]1CCOC1

conformer	shape	relative energy (kJ/mol)
1	O1-S2-N4-C5 -151°; S2-N4-C5-O6 -94°; N4-C5-O6-H17 -151°; N4-C5-C7-C8 80°; O1-S2-C10-C11 -168°; hydrogen bond O6-H···N9 2.02 Å	0.00
2	O1-S2-N4-C5 -12°; S2-N4-C5-O6 -113°; N4-C5-O6-H17 -61°; N4-C5-C7-C8 -40°; O1-S2-C10-C11 -59°; hydrogen bond N4-H···N9 2.17 Å	3.08
3	O1-S2-N4-C5 -43°; S2-N4-C5-O6 -78°; N4-C5-O6-H17 -72°; N4-C5-C7-C8 -27°; O1-S2-C10-C11 176°	3.56
4	O1-S2-N4-C5 15°; S2-N4-C5-O6 -76°; N4-C5-O6-H17 65°; N4-C5-C7-C8 -149°; O1-S2-C10-C11 -51°; hydrogen bond O6-H···O1 2.27 Å	6.85
5	O1-S2-N4-C5 54°; S2-N4-C5-O6 66°; N4-C5-O6-H17 -165°; N4-C5-C7-C8 93°; O1-S2-C10-C11 69°; hydrogen bond O6-H···N9 2.09 Å	9.70